## Computed proton affinities of C=CC(C)CC#N (gas phase, 298.15 K, from a machine-learned potential, ±0.019 eV)

| ion formed | atom | proton affinity (eV) |
| --- | --- | --- |
| C=CC(C)CC#[NH+] | N | 8.369 |